## Geometry, computed (isolated molecules, Å, at the energy minimum)

### CC[C@]1(OC)[C@@H](CO)[C@H]2Cc3cccnc3[C@@H](OC)[C@H]2CC[C@H]1F, C19H28FNO3

52
CC[C@]1(OC)[C@@H](CO)[C@H]2Cc3cccnc3[C@@H](OC)[C@H]2CC[C@H]1F C19H28FNO3
H 1.000 -0.063 4.823
H -0.670 1.695 1.608
C 0.846 -0.469 0.767
H -2.766 0.140 -2.120
C -2.099 -0.421 0.454
C -1.693 -0.022 -1.970
H 0.469 -2.234 -0.428
H 2.993 -0.290 3.745
H -0.632 -0.732 4.710
H 1.926 -0.394 0.620
C 0.463 2.276 -4.765
H -3.148 -0.365 0.159
H 2.225 1.770 -3.629
C -1.298 0.405 -0.554
C -0.914 2.115 -4.841
C 1.152 1.658 -3.727
H -1.440 -1.493 -4.181
C -0.748 0.823 2.258
H 0.759 -1.819 4.912
H 1.819 1.754 1.783
C 0.585 0.070 2.206
H 0.506 1.454 -0.067
H 3.383 -0.245 2.035
H -2.050 -0.830 2.586
C 0.255 0.426 -0.346
H -2.830 0.684 2.164
C -1.991 0.031 1.919
O 1.699 -2.722 1.100
H -2.984 -1.822 -3.370
C -0.942 0.797 -2.984
H 1.072 -0.890 -1.864
F -0.931 1.347 3.546
H 1.409 1.621 3.472
C -1.900 -1.955 -3.305
H 0.980 2.876 -5.500
H 3.814 1.112 3.070
C 3.049 0.362 2.875
C 0.590 -1.976 0.622
C 1.712 1.038 2.602
C 1.046 0.177 -1.646
O -1.399 -1.407 -2.101
H 1.725 -2.548 2.045
H -1.665 -3.016 -3.289
H -1.823 -1.464 0.348
H -0.308 -2.286 1.150
N -1.621 1.390 -3.967
C 0.410 -0.899 4.448
C 0.441 0.895 -2.813
H 2.077 0.504 -1.498
H -1.643 1.442 -0.478
H -1.479 2.587 -5.634
O 0.572 -1.084 3.049

Rotational constants (GHz): 0.446, 0.152, 0.147

### COc1ccc(C[C@H](Br)SC)cc1, C10H13BrOS

26
COc1ccc(C[C@H](Br)SC)cc1 C10H13BrOS
H -1.185 0.205 -4.867
C 0.777 0.096 -0.013
C -0.588 -0.690 -5.026
C 1.297 -0.283 -1.371
H -0.266 -0.727 -6.064
H 0.162 -0.001 5.012
H 1.891 -1.195 -1.318
C -0.256 0.819 2.491
Br -0.915 -2.034 -1.903
H -0.576 2.753 1.639
H -1.453 -0.522 4.471
H -1.171 -1.577 -4.793
H 0.341 2.126 -0.572
S 0.905 -0.645 -4.026
H 0.198 -1.209 3.066
H 1.944 0.511 -1.753
C 0.303 1.390 0.222
C -0.210 1.753 1.453
C 0.728 -0.818 1.029
C -0.836 0.340 4.730
C 0.189 -0.478 -2.400
H -0.519 0.348 -2.382
H 1.085 -1.827 0.869
O -0.778 1.267 3.664
C 0.219 -0.470 2.280
H -1.286 0.870 5.563

Rotational constants (GHz): 1.213, 0.234, 0.212

### CC(=O)N1CCC[C@H](O[C@H]2N[C@H](OC(F)(F)F)[C@@H]3CCCC[C@H]32)C1, C16H25F3N2O3

49
CC(=O)N1CCC[C@H](O[C@H]2N[C@H](OC(F)(F)F)[C@@H]3CCCC[C@H]32)C1 C16H25F3N2O3
H 2.574 -2.909 0.048
H -4.451 -0.873 1.029
H 4.120 -2.804 2.019
H -1.464 1.057 0.470
C -3.363 1.341 -1.167
C -2.070 0.159 0.464
N -3.365 0.457 -0.124
N 0.793 0.815 -0.811
C 0.891 -0.613 -0.697
H -2.300 -2.530 0.792
H -4.877 0.681 -2.541
C -3.714 -1.896 -0.726
H 1.096 2.293 0.657
H -2.219 -0.180 1.492
O -2.355 1.966 -1.472
H -0.015 1.261 -1.216
C 2.228 -0.774 0.007
C 3.908 -0.686 2.379
H 4.675 -1.788 0.700
H 4.307 0.837 0.895
F 1.404 3.524 -1.746
H 4.890 -0.591 2.843
O -0.116 -1.228 0.115
C -2.290 -2.200 -0.251
C 2.207 0.413 0.970
H -1.852 -3.004 -0.842
C -1.422 -0.957 -0.347
C 2.541 -2.064 0.738
H 0.841 -1.078 -1.685
C -4.293 -0.664 -0.031
C 3.886 -1.902 1.451
H -4.364 -2.755 -0.552
H -4.545 2.417 -2.542
H -5.499 1.686 -1.232
H 3.520 1.449 2.342
F 2.342 4.280 0.027
F 3.539 3.836 -1.709
H 3.190 -0.845 3.189
H -3.701 -1.714 -1.804
C 2.507 3.417 -0.992
H 1.752 -2.269 1.463
C 1.618 1.514 0.102
H -1.386 -0.631 -1.395
O 2.743 2.177 -0.578
H -5.253 -0.388 -0.458
H 3.005 -0.585 -0.741
C -4.661 1.543 -1.910
H 1.452 0.195 1.733
C 3.548 0.609 1.645

Rotational constants (GHz): 0.304, 0.162, 0.114

### CC(=O)N1CCC[C@H](O[C@H]2N[C@H](OC(F)(F)F)[C@@H]3CCCC[C@@H]32)C1, C16H25F3N2O3

49
CC(=O)N1CCC[C@H](O[C@H]2N[C@H](OC(F)(F)F)[C@@H]3CCCC[C@@H]32)C1 C16H25F3N2O3
H 0.038 -1.088 -5.939
C 0.131 0.783 2.107
H -1.512 -1.297 -5.122
C -1.410 2.086 -2.168
H -0.869 3.035 -2.157
H -2.320 2.222 -1.584
H -2.413 0.813 -3.587
F -0.295 -4.280 2.161
C 0.141 -1.001 -3.779
H -0.318 -2.600 -5.074
H 2.322 -0.690 4.377
H 1.412 0.141 -1.910
H -1.300 0.646 5.212
C 1.326 -0.398 4.044
H -0.753 0.923 -5.379
H -1.164 -0.192 0.642
H 0.700 -1.290 -0.377
H 1.449 1.677 4.562
N 0.888 -0.638 0.376
H 0.667 -1.247 4.226
H -1.904 1.158 2.710
H -1.077 0.075 -1.506
C -0.646 1.118 4.477
C 1.355 -1.219 1.575
H 0.118 2.209 -4.558
H -0.823 2.192 4.547
F 0.750 -3.627 0.390
H 0.399 1.837 2.036
C -0.495 1.319 -4.401
O 0.472 -1.763 -2.879
H 2.259 0.514 2.343
C -0.182 0.298 0.689
H 2.318 -1.708 1.451
C 0.674 -3.491 1.722
H -2.284 2.486 -4.111
C 0.722 0.841 -2.361
C 0.825 0.817 4.819
H 0.937 0.662 5.891
O 0.423 -2.243 2.105
C 1.352 -0.054 2.558
N 0.314 0.353 -3.669
C -1.749 1.682 -3.605
C -0.534 1.029 -1.517
C -0.447 -1.523 -5.068
H -1.303 -0.437 3.119
O -0.218 1.404 -0.190
F 1.835 -3.958 2.210
H 1.222 1.804 -2.487
C -1.030 0.619 3.078

Rotational constants (GHz): 0.337, 0.151, 0.114